Distorted molecules, calculated forces (eV/Å, ±0.009) and positions (Å). Atoms in the order of the SMILES, hydrogens last

C=CC/C=C\OCC(=C)CC=C

Energy above the relaxed shape: 6.397 eV

atom	Fx (eV/Å)	Fy (eV/Å)	Fz (eV/Å)	x (Å)	y (Å)	z (Å)
C1	1.025	-1.185	-10.848	-2.779	-0.860	1.099
C2	-3.677	1.797	12.180	-2.911	-0.803	-0.468
C3	2.938	-4.884	-2.676	-2.015	-1.413	-1.266
C4	0.083	3.963	-1.953	-0.847	-2.227	-0.586
C5	-0.389	1.086	-1.823	0.410	-1.747	-0.576
O6	-2.319	-2.553	2.730	0.797	-0.537	-1.364
C7	4.713	-4.056	-0.722	1.914	0.048	-0.803
C8	-7.333	0.216	-9.493	2.043	0.511	0.626
C9	10.353	-4.746	12.047	2.887	0.047	1.323
C10	-2.870	1.465	4.865	0.853	1.191	0.908
C11	6.679	2.940	4.110	0.706	2.447	0.194
C12	-6.027	-1.677	-3.205	-0.208	2.878	-0.546
H13	3.212	-1.314	1.155	-1.887	-1.070	1.503
H14	-4.435	2.986	3.319	-3.368	-0.380	1.682
H15	0.302	0.002	-0.999	-3.914	-0.438	-0.661
H16	1.282	1.187	-1.497	-1.634	-0.697	-1.912
H17	0.662	0.123	0.214	-2.602	-2.096	-1.933
H18	-0.591	-1.796	1.016	-1.013	-3.139	-0.144
H19	0.300	0.594	-0.173	1.200	-2.348	-0.131
H20	0.364	2.380	-1.861	2.198	0.804	-1.422
H21	-1.507	1.639	0.654	2.803	-0.758	-1.004
H22	-2.615	2.149	-0.658	3.812	-0.734	1.240
H23	0.286	-0.811	-3.343	2.826	0.382	2.557
H24	-0.466	0.963	-1.833	0.889	1.236	2.087
H25	0.320	-0.929	-0.352	-0.097	0.682	0.747
H26	-2.108	-2.151	-0.872	1.605	3.263	0.467
H27	1.582	1.273	0.414	-1.106	2.165	-0.783
H28	0.236	1.341	-0.400	-0.269	3.792	-1.046

CC(=O)O[C@H]1C(=O)N[C@@H]1c1ccc(N)cc1

Energy above the relaxed shape: 0.507 eV

atom	Fx (eV/Å)	Fy (eV/Å)	Fz (eV/Å)	x (Å)	y (Å)	z (Å)
C1	-0.196	-0.243	-1.546	3.682	2.612	-0.048
C2	0.139	-2.195	-0.323	2.478	1.741	0.173
O3	0.286	2.342	0.143	2.422	0.508	0.096
O4	0.214	0.390	-0.412	1.398	2.482	0.450
C5	-0.007	-1.376	2.615	0.228	1.758	0.685
C6	-0.691	-0.322	-0.114	-0.987	2.698	0.817
O7	0.300	-0.047	-0.163	-1.347	3.591	1.535
N8	-0.073	0.430	0.633	-1.592	2.042	-0.237
C9	1.039	-0.087	-1.813	-0.532	1.091	-0.471
C10	1.114	-0.142	0.178	-0.874	-0.368	-0.421
C11	-0.416	2.200	-0.007	-1.883	-0.849	0.388
C12	-1.468	-2.705	1.230	-2.143	-2.162	0.508
C13	0.157	-0.759	-0.265	-1.347	-3.107	-0.136
N14	-2.259	1.161	1.571	-1.602	-4.492	-0.073
C15	-1.485	1.588	1.443	-0.299	-2.668	-0.937
C16	0.730	0.899	-1.160	-0.048	-1.317	-1.037
H17	-0.148	0.005	0.022	4.560	2.000	-0.244
H18	0.101	0.577	0.867	3.850	3.236	0.790
H19	0.090	-0.635	0.736	3.499	3.286	-0.925
H20	-0.477	1.142	-1.274	0.407	1.034	1.567
H21	-0.255	0.044	-0.061	-2.502	2.128	-0.644
H22	-0.360	-0.248	0.315	0.024	1.315	-1.408
H23	-0.052	-0.087	0.089	-2.506	-0.124	0.898
H24	1.004	0.410	-0.792	-2.992	-2.514	1.161
H25	1.343	-0.714	-0.285	-0.847	-5.091	-0.223
H26	0.482	0.155	-0.962	-2.104	-4.752	0.791
H27	1.616	-1.548	-1.305	0.262	-3.381	-1.404
H28	-0.728	-0.233	0.640	0.802	-0.976	-1.672